Deprotonation enthalpies (calculated, isolated molecules, 298.15 K, ±2 kJ/mol)

OB(O)c1ccns1

ion formed	atom	deprotonation enthalpy (kJ/mol)
[O-]B(O)c1ccns1	O	1432.9

OB(O)c1ccoc1Cl

ion formed	atom	deprotonation enthalpy (kJ/mol)
[O-]B(O)c1ccoc1Cl	O	1459.2